Computed reaction energies (gas phase, 298.15 K, ±3 kJ/mol)

| reaction | reaction enthalpy (kJ/mol) |
| --- | --- |
| CN(C)CC(O)CC#N + ClCl ⇌ CN(C)C(Cl)C(O)CC#N + Cl | -141 |